Computed effects of one substituent (isolated molecules, 298.15 K, machine-learned potential, ±3 kJ/mol):

**Bond dissociation enthalpy**

substituent,molecule,product,bond dissociation enthalpy (kJ/mol)
4-(trifluoromethyl)phenyl,O=C(CCCO)Cc1ccc(C(F)(F)F)cc1,O=C([CH]c1ccc(C(F)(F)F)cc1)CCCO + [H],359.6
H,CC(=O)CCCO,[CH2]C(=O)CCCO + [H],408.0
methylsulfonyl,CS(=O)(=O)CC(=O)CCCO,CS(=O)(=O)[CH]C(=O)CCCO + [H],412.9
4-methoxyphenyl,COc1ccc(CC(=O)CCCO)cc1,COc1ccc([CH]C(=O)CCCO)cc1 + [H],350.1
isopropenyl,C=C(C)CC(=O)CCCO,C=C(C)[CH]C(=O)CCCO + [H],351.4
cyclobutyl,O=C(CCCO)CC1CCC1,O=C([CH]C1CCC1)CCCO + [H],380.5
4-methylphenyl,Cc1ccc(CC(=O)CCCO)cc1,Cc1ccc([CH]C(=O)CCCO)cc1 + [H],353.1
acetoxy,CC(=O)OCC(=O)CCCO,CC(=O)O[CH]C(=O)CCCO + [H],373.2

**Condensation of the acid with methylamine with CN**

substituent,molecule,product,reaction enthalpy (kJ/mol)
dihydroxyboryl,COCCC(B(O)O)C(=O)O,CNC(=O)C(CCOC)B(O)O + O,-42.4
H,COCCCC(=O)O,CNC(=O)CCCOC + O,-29.5
trifluoromethyl,COCCC(C(=O)O)C(F)(F)F,CNC(=O)C(CCOC)C(F)(F)F + O,-37.2
2-hydroxyethyl,COCCC(CCO)C(=O)O,CNC(=O)C(CCO)CCOC + O,-26.7
hydroxymethyl,COCCC(CO)C(=O)O,CNC(=O)C(CO)CCOC + O,-43.7
4-(trifluoromethyl)phenyl,COCCC(C(=O)O)c1ccc(C(F)(F)F)cc1,CNC(=O)C(CCOC)c1ccc(C(F)(F)F)cc1 + O,-31.7

**Proton affinity**

substituent,molecule,product,proton affinity (kJ/mol)
dihydroxyboryl,O=C(NOC(F)(F)F)NB(O)O,OB(O)NC(=[OH+])NOC(F)(F)F,848.5
carboxymethyl,O=C(O)CNC(=O)NOC(F)(F)F,O=C(O)CNC(=[OH+])NOC(F)(F)F,843.9
2-hydroxyethyl,O=C(NCCO)NOC(F)(F)F,OCCNC(=[OH+])NOC(F)(F)F,898.7
H,NC(=O)NOC(F)(F)F,NC(=[OH+])NOC(F)(F)F,824.7
bromo,O=C(NBr)NOC(F)(F)F,[OH+]=C(NBr)NOC(F)(F)F,825.3
dimethylamino,CN(C)NC(=O)NOC(F)(F)F,CN(C)NC(=[OH+])NOC(F)(F)F,887.4
ethynyl,C#CNC(=O)NOC(F)(F)F,C#CNC(=[OH+])NOC(F)(F)F,826.8